**Conformers of CSC/C(=N/O)N(C)C (calculated, isolated molecules, atoms numbered as in the SMILES, hydrogens last, from a machine-learned potential, ±0.1 kcal/mol)**

conformer	shape	relative energy (kcal/mol)
1	C1-S2-C3-C4 65°; S2-C3-C4-N5 -113°; C4-N5-O6-H15 13°; C3-C4-N7-C8 30°	0.00
2	C1-S2-C3-C4 -62°; S2-C3-C4-N5 98°; C4-N5-O6-H15 179°; C3-C4-N7-C8 5°	0.84
3	C1-S2-C3-C4 70°; S2-C3-C4-N5 -95°; C4-N5-O6-H15 -9°; C3-C4-N7-C8 93°	1.54
4	C1-S2-C3-C4 -168°; S2-C3-C4-N5 -108°; C4-N5-O6-H15 177°; C3-C4-N7-C8 18°	1.78
5	C1-S2-C3-C4 -172°; S2-C3-C4-N5 -115°; C4-N5-O6-H15 12°; C3-C4-N7-C8 31°	2.39